Conformers, calculated (isolated molecules, atoms numbered as in the SMILES, hydrogens last, ±0.4 kJ/mol)

CS(=O)(=O)/C=N\C(=O)CC#N:

{"conformer": "1", "shape": "C1-S2-C5-N6 126°; C5-N6-C7-O8 99°; N6-C7-C9-C10 25°", "delta_e_kj_per_mol": 0.0}
{"conformer": "2", "shape": "C1-S2-C5-N6 86°; C5-N6-C7-O8 -83°; N6-C7-C9-C10 -11°", "delta_e_kj_per_mol": 4.1}
{"conformer": "3", "shape": "C1-S2-C5-N6 83°; C5-N6-C7-O8 -79°; N6-C7-C9-C10 172°", "delta_e_kj_per_mol": 6.0}

CS(=O)(=O)/C=N\C(=O)Cc1ccccc1:

{"conformer": "1", "shape": "C1-S2-C5-N6 -84°; C5-N6-C7-O8 79°; N6-C7-C9-C10 5°; C7-C9-C10-C11 91°", "delta_e_kj_per_mol": 0.0}
{"conformer": "2", "shape": "C1-S2-C5-N6 83°; C5-N6-C7-O8 -79°; N6-C7-C9-C10 -1°; C7-C9-C10-C11 -88°", "delta_e_kj_per_mol": 0.1}
{"conformer": "3", "shape": "C1-S2-C5-N6 81°; C5-N6-C7-O8 -79°; N6-C7-C9-C10 -174°; C7-C9-C10-C11 -91°", "delta_e_kj_per_mol": 0.4}
{"conformer": "4", "shape": "C1-S2-C5-N6 -83°; C5-N6-C7-O8 79°; N6-C7-C9-C10 -92°; C7-C9-C10-C11 99°", "delta_e_kj_per_mol": 3.5}

CS(=O)(=O)CC(=O)/N=C\B(O)O:

{"conformer": "1", "shape": "C1-S2-C5-C6 -70°; S2-C5-C6-O7 87°; C5-C6-N8-C9 113°; N8-C9-B10-O11 37°; C9-B10-O11-H19 -1°; hydrogen bond O11-H···O7 1.99 Å", "delta_e_kj_per_mol": 0.0}
{"conformer": "2", "shape": "C1-S2-C5-C6 -62°; S2-C5-C6-O7 95°; C5-C6-N8-C9 100°; N8-C9-B10-O11 36°; C9-B10-O11-H19 178°", "delta_e_kj_per_mol": 15.3}
{"conformer": "3", "shape": "C1-S2-C5-C6 62°; S2-C5-C6-O7 -91°; C5-C6-N8-C9 -100°; N8-C9-B10-O11 151°; C9-B10-O11-H19 -177°", "delta_e_kj_per_mol": 22.5}
{"conformer": "4", "shape": "C1-S2-C5-C6 -64°; S2-C5-C6-O7 64°; C5-C6-N8-C9 -105°; N8-C9-B10-O11 -157°; C9-B10-O11-H19 180°", "delta_e_kj_per_mol": 30.6}
{"conformer": "5", "shape": "C1-S2-C5-C6 62°; S2-C5-C6-O7 89°; C5-C6-N8-C9 143°; N8-C9-B10-O11 123°; C9-B10-O11-H19 180°", "delta_e_kj_per_mol": 35.1}